## Reaction enthalpies from bond strengths (calculated, isolated molecules, 298.15 K, bond dissociation enthalpies in kcal/mol, machine-learned potential, ±0.5 kcal/mol)

ClCc1cnc[nH]1 + ClCl → ClCc1[nH]cnc1Cl + Cl: ΔH -27.1 kcal/mol
  broken: C-H in ClCc1cnc[nH]1 117.6, Cl-Cl in ClCl 57.8
  formed: C-Cl in ClCc1[nH]cnc1Cl 99.5, H-Cl in Cl 103.0